## Computed reaction thermochemistry (isolated molecules, 298.15 K, machine-learned potential, ±0.03 eV)

reaction: type; reaction enthalpy (eV); ΔG (eV); log10 K
- CN(C)C(CC=O)C[N+](=O)[O-] + 3 [H][H] (hydrogen) = CN(C)C(CN)CC=O + 2 O (water): reduction of the nitro group with hydrogen; -4.489; -4.328; 73.2
- CN(C)C(CC=O)C[N+](=O)[O-] + C#N (hydrogen cyanide) = CN(C)C(CC(O)C#N)C[N+](=O)[O-]: addition of hydrogen cyanide to the carbonyl group; -0.658; -0.138; 2.3
- CN(C)CC(CC=O)c1ccccc1 + ClCl (chlorine) = CN(C)CC(CC=O)c1ccccc1Cl + Cl (hydrogen chloride): chlorination of the aromatic ring; -1.262; -1.225; 20.7
- CN(C)CC(CC=O)c1ccccc1 + NO (hydroxylamine) = CN(C)CC(CC=NO)c1ccccc1 + O (water): oxime formation; -0.541; -0.480; 8.1